Effects of one substituent, calculated (gas phase, 298.15 K, machine-learned potential, ±2 kJ/mol)

Bond dissociation enthalpy:

substituent	molecule	product	bond dissociation enthalpy (kJ/mol)
methylthio	CCN1CC(SC)CC1=O	CCN1CC(SC)[CH]C1=O + [H]	393.2
vinyl	C=CC1CC(=O)N(CC)C1	C=CC1[CH]C(=O)N(CC)C1 + [H]	401.7
aminomethyl	CCN1CC(CN)CC1=O	CCN1CC(CN)[CH]C1=O + [H]	400.3
chloro	CCN1CC(Cl)CC1=O	CCN1CC(Cl)[CH]C1=O + [H]	400.7
methyl	CCN1CC(C)CC1=O	CCN1CC(C)[CH]C1=O + [H]	399.9

substituent	molecule	product	bond dissociation enthalpy (kJ/mol)
2-thienyl	O=CCOCc1cccs1	[CH2]C=O + [O]Cc1cccs1	326.8
amino	NCOCC=O	NC[O] + [CH2]C=O	319.0
phenyl	O=CCOCc1ccccc1	[CH2]C=O + [O]Cc1ccccc1	321.9
methylsulfonyl	CS(=O)(=O)COCC=O	CS(=O)(=O)C[O] + [CH2]C=O	332.1
propargyl	C#CCCOCC=O	C#CCC[O] + [CH2]C=O	320.3

Deprotonation enthalpy:

substituent	molecule	product	deprotonation enthalpy (kJ/mol)
methoxymethyl	COCC(N)(C#N)Cc1ccc(C)cc1	COCC([NH-])(C#N)Cc1ccc(C)cc1	1561.3
tert-butyl	Cc1ccc(CC(N)(C#N)C(C)(C)C)cc1	Cc1ccc(CC([NH-])(C#N)C(C)(C)C)cc1	1563.1
phenyl	Cc1ccc(CC(N)(C#N)c2ccccc2)cc1	Cc1ccc(CC([NH-])(C#N)c2ccccc2)cc1	1549.1
allyl	C=CCC(N)(C#N)Cc1ccc(C)cc1	C=CCC([NH-])(C#N)Cc1ccc(C)cc1	1562.8
chloromethyl	Cc1ccc(CC(N)(C#N)CCl)cc1	Cc1ccc(CC([NH-])(C#N)CCl)cc1	1527.5